Computed reaction energies (isolated molecules, 298.15 K, ±0.02 to 0.05 eV)

reaction: heat of reaction (eV); ΔG (eV)
CS(=O)(=O)CPOc1ccccc1[N+](=O)[O-] + O (water) = CS(=O)(=O)CPOc1ccccc1 + O[N+](=O)[O-] (nitric acid): 1.151; 1.073
CS(=O)(=O)CPOc1cccc(Cl)c1 + Cl (hydrogen chloride) = CS(=O)(=O)CPOc1ccccc1 + ClCl (chlorine): 1.233; 1.196
N#CCC(C=O)c1ccnc([N+](=O)[O-])c1 + O (water) = N#CCC(C=O)c1ccncc1 + O[N+](=O)[O-] (nitric acid): 1.187; 1.120
N#CCC(Cl)(C=O)c1ccncc1 + Cl (hydrogen chloride) = N#CCC(C=O)c1ccncc1 + ClCl (chlorine): 1.150; 1.108
O=CCC(=NO)c1cccc(Br)c1 + O (water) = O=CCC(=O)c1cccc(Br)c1 + NO (hydroxylamine): 0.510; 0.437
O=CCC(O)c1cccc(Br)c1 = O=CCC(=O)c1cccc(Br)c1 + [H][H] (hydrogen): 0.635; 0.247
FN1CCOC(Cl)C1 + Br (hydrogen bromide) = FN1CCOC(Br)C1 + Cl (hydrogen chloride): 0.012; 0.014
FN1CC(Cl)OC(Br)C1 + Cl (hydrogen chloride) = FN1CCOC(Br)C1 + ClCl (chlorine): 1.298; 1.278
CC1CCCCNC1 + NS(=O)(=O)C=O = NS(=O)(=O)C(=O)C1CCCCNC1 + C (methane): -0.555; -0.440
NS(=O)(=O)C(=O)C1CNCCC(Cl)C1 + Cl (hydrogen chloride) = NS(=O)(=O)C(=O)C1CCCCNC1 + ClCl (chlorine): 1.301; 1.247
COC(=O)c1cc(Cl)cc(CCO)c1 + Cl (hydrogen chloride) = COC(=O)c1cccc(CCO)c1 + ClCl (chlorine): 1.249; 1.229
COC(=O)c1cccc(CC=O)c1 + [H][H] (hydrogen) = COC(=O)c1cccc(CCO)c1: -0.797; -0.402
C=CC(O)C(O)C(=O)CS(C)(=O)=O = C=CC(O)=CC(=O)CS(C)(=O)=O + O (water): -0.367; -0.873
C=CC(O)(Br)C(Br)C(=O)CS(C)(=O)=O = C=CC(O)=CC(=O)CS(C)(=O)=O + BrBr (bromine): 0.422; -0.088
COc1n[nH]c(CN)c1Cl + Cl (hydrogen chloride) = COc1cc(CN)[nH]n1 + ClCl (chlorine): 1.132; 1.119
COc1n[nH]c(CN)c1[N+](=O)[O-] + O (water) = COc1cc(CN)[nH]n1 + O[N+](=O)[O-] (nitric acid): 1.247; 1.179
CC (ethane) + CC(=O)C1CCN(C)CC1 = CCN1CCC(C(C)=O)CC1 + C (methane): -0.143; -0.113
CCN1CCC(C(C)=NO)CC1 + O (water) = CCN1CCC(C(C)=O)CC1 + NO (hydroxylamine): 0.486; 0.412
O=S(=O)(CCl)c1nn[nH]n1 + Cl (hydrogen chloride) = CS(=O)(=O)c1nn[nH]n1 + ClCl (chlorine): 0.965; 0.943
O=[N+]([O-])c1cc(CCCc2cccnc2)cc2ncccc12 + O (water) = c1cncc(CCCc2ccc3cccnc3c2)c1 + O[N+](=O)[O-] (nitric acid): 1.198; 1.110
ClC(Cc1cccnc1)Cc1ccc2cccnc2c1 + Cl (hydrogen chloride) = c1cncc(CCCc2ccc3cccnc3c2)c1 + ClCl (chlorine): 1.347; 1.309
O=C(CCl)NCCCl + Cl (hydrogen chloride) = CCNC(=O)CCl + ClCl (chlorine): 1.246; 1.213
CCN (ethylamine) + O=C(O)CCl = CCNC(=O)CCl + O (water): -0.467; -0.410